Vibrations (computed, isolated molecules, harmonic):

C[C@H](O)[C@@H](O)[C@H]1CO1, C5H10O3:

Frequencies (harmonic, cm-1): 78, 126, 200, 225, 258, 305, 314, 379, 426, 490, 594, 624, 745, 774, 845, 894, 933, 986, 1012, 1041, 1086, 1116, 1136, 1159, 1181, 1188, 1265, 1286, 1312, 1338, 1387, 1405, 1426, 1440, 1464, 1497, 1507, 1525, 3010, 3050, 3054, 3127, 3132, 3134, 3142, 3237, 3747, 3765
Zero-point energy: 4.176 eV
Entropy at 298.15 K (vibrations below 60 cm^-1 counted as 60): 372.3 J/(mol K)
Rotational constants (GHz): 3.932, 1.465, 1.326

N#Cc1nc(C(F)(F)F)cc2ccccc12, C11H5F3N2:

Frequencies (harmonic, cm-1): 30, 75, 103, 116, 156, 181, 216, 284, 326, 347, 391, 408, 451, 470, 499, 510, 557, 561, 597, 641, 666, 716, 724, 770, 770, 808, 879, 881, 916, 926, 988, 1013, 1035, 1055, 1118, 1166, 1182, 1211, 1215, 1231, 1276, 1332, 1362, 1407, 1417, 1453, 1492, 1538, 1615, 1638, 1672, 2286, 3188, 3195, 3204, 3214, 3218
Zero-point energy: 3.763 eV
Entropy at 298.15 K (vibrations below 60 cm^-1 counted as 60): 460.7 J/(mol K)
Rotational constants (GHz): 0.875, 0.383, 0.279